## Computed heats of reaction (isolated molecules, 298.15 K, from a machine-learned potential, ±0.6 kcal/mol)

| reaction | type | reaction enthalpy (kcal/mol) | Gibbs energy of reaction (kcal/mol) |
| --- | --- | --- | --- |
| CSCC(=O)CC(=O)O + O = CSCC(O)(O)CC(=O)O | hydration of the carbonyl group | -10.0 | 2.6 |
| CSCC(=O)CC(N)=O + ClCl = NC(=O)CC(=O)CSCCl + Cl | chlorination of a saturated carbon | -26.8 | -25.8 |
| CSCC(=O)CC1CC1 + C = CCC1CC1 + CSCC=O | exchange of groups with methane | 9.9 | 7.6 |